Computed bond strengths (isolated molecules, 298.15 K, some bonds left out, from a machine-learned potential, ±0.02 eV):

C=CCC(O)=CC(C)=O:

bond: radicals formed | bond dissociation enthalpy (eV)
C-H: C=C[CH]C(O)=CC(C)=O + hydrogen atom ([H]) | 3.367
C-C: C=CCC(O)=C[C]=O + methyl radical ([CH3]) | 3.855
C-C: vinyl radical ([CH]=C) + [CH2]C(O)=CC(C)=O | 3.861
O-H: C=CCC([O])=CC(C)=O + hydrogen atom ([H]) | 4.137
C-H: [CH2]C(=O)C=C(O)CC=C + hydrogen atom ([H]) | 4.163
C-H: C=[C]CC(O)=CC(C)=O + hydrogen atom ([H]) | 4.703
C-C: [CH]=C(O)CC=C + acetyl radical (C[C]=O) | 4.740
C-H: [CH]=CCC(O)=CC(C)=O + hydrogen atom ([H]) | 4.832
C-H: C=CCC(O)=[C]C(C)=O + hydrogen atom ([H]) | 5.045
C-O: C=CC[C]=CC(C)=O + hydroxyl radical ([OH]) | 5.195

O=C(O)CC(=O)CO:

C-H: O=C(O)CC(=O)[CH]O + hydrogen atom ([H]) | 3.464
C-C: [CH2]C(=O)O + O=[C]CO | 3.476
C-C: O=[C]CC(=O)O + [CH2]O | 3.599
C-C: O=[C]O + [CH2]C(=O)CO | 3.653
C-O: [CH2]C(=O)CC(=O)O + hydroxyl radical ([OH]) | 3.875
C-H: O=C(O)[CH]C(=O)CO + hydrogen atom ([H]) | 3.992
O-H: [O]CC(=O)CC(=O)O + hydrogen atom ([H]) | 4.614
C-O: O=[C]CC(=O)CO + hydroxyl radical ([OH]) | 4.739
O-H: [O]C(=O)CC(=O)CO + hydrogen atom ([H]) | 4.817

N#CCC(F)Cl:

C-C: [CH2]C#N + F[CH]Cl | 3.549
C-Cl: N#CC[CH]F + chlorine atom ([Cl]) | 3.673
C-H: N#C[CH]C(F)Cl + hydrogen atom ([H]) | 4.114
C-H: N#CC[C](F)Cl + hydrogen atom ([H]) | 4.303
C-F: N#CC[CH]Cl + fluorine atom ([F]) | 4.805
C-C: [C]#N + [CH2]C(F)Cl | 5.108